**Computed conformers (isolated molecules, atoms numbered as in the SMILES, hydrogens last, ±0.1 kcal/mol)**

**CC(C)[C@@H]1N[C@H]1[SiH3]**

conformer: shape | energy above the lowest (kcal/mol)
- 1: C1-C2-C4-N5 -81° | 0.00
- 2: C1-C2-C4-N5 165° | 0.96
- 3: C1-C2-C4-N5 -79° | 1.00
- 4: C1-C2-C4-N5 45° | 1.05
- 5: C1-C2-C4-N5 163° | 2.37

**C(=CCc1ccccc1)=COc1ccccc1**

- 1: C1-C2-C3-C4 116°; C2-C3-C4-C5 128°; C1-C10-O11-C12 -4°; C10-O11-C12-C13 115° | 0.00
- 2: C1-C2-C3-C4 115°; C2-C3-C4-C5 120°; C1-C10-O11-C12 -3°; C10-O11-C12-C13 -64° | 0.01
- 3: C1-C2-C3-C4 0°; C2-C3-C4-C5 -88°; C1-C10-O11-C12 -129°; C10-O11-C12-C13 -159° | 0.25
- 4: C1-C2-C3-C4 3°; C2-C3-C4-C5 -94°; C1-C10-O11-C12 127°; C10-O11-C12-C13 -21° | 0.26
- 5: C1-C2-C3-C4 -117°; C2-C3-C4-C5 -114°; C1-C10-O11-C12 -143°; C10-O11-C12-C13 -159° | 2.21

**CN[C@@H]1N[C@@H](S)[C@H](C(=O)OC)C[C@@]1(F)Cl**

- 1: C1-N2-C3-N4 -152°; N4-C5-S6-H23 -61°; C5-C7-C8-O9 130°; C7-C8-O10-C11 179°; N2 on C3 axial; S6 on C5 equatorial; C8 on C7 equatorial; F14 on C13 equatorial; Cl15 on C13 axial | 0.00
- 2: C1-N2-C3-N4 -152°; N4-C5-S6-H23 -177°; C5-C7-C8-O9 -15°; C7-C8-O10-C11 178°; N2 on C3 axial; S6 on C5 equatorial; C8 on C7 equatorial; F14 on C13 equatorial; Cl15 on C13 axial | 0.01
- 3: C1-N2-C3-N4 -154°; N4-C5-S6-H23 82°; C5-C7-C8-O9 129°; C7-C8-O10-C11 179°; N2 on C3 axial; S6 on C5 equatorial; C8 on C7 equatorial; F14 on C13 equatorial; Cl15 on C13 axial | 0.37
- 4: C1-N2-C3-N4 -169°; N4-C5-S6-H23 -75°; C5-C7-C8-O9 -32°; C7-C8-O10-C11 178° | 1.26
- 5: C1-N2-C3-N4 -62°; N4-C5-S6-H23 83°; C5-C7-C8-O9 128°; C7-C8-O10-C11 179°; N2 on C3 axial; S6 on C5 equatorial; C8 on C7 equatorial; F14 on C13 equatorial; Cl15 on C13 axial | 2.22

**CN[C@@H]1N[C@@H](S)[C@H](C(=O)OC)C[C@]1(F)Cl**

- 1: C1-N2-C3-N4 -64°; N4-C5-S6-H23 55°; C5-C7-C8-O9 -47°; C7-C8-O10-C11 179°; N2 on C3 axial; S6 on C5 equatorial; C8 on C7 equatorial; F14 on C13 axial; Cl15 on C13 equatorial | 0.00
- 2: C1-N2-C3-N4 -62°; N4-C5-S6-H23 -176°; C5-C7-C8-O9 -16°; C7-C8-O10-C11 178°; N2 on C3 axial; S6 on C5 equatorial; C8 on C7 equatorial; F14 on C13 axial; Cl15 on C13 equatorial | 0.05
- 3: C1-N2-C3-N4 -66°; N4-C5-S6-H23 83°; C5-C7-C8-O9 126°; C7-C8-O10-C11 178°; N2 on C3 axial; S6 on C5 equatorial; C8 on C7 equatorial; F14 on C13 axial; Cl15 on C13 equatorial | 0.29
- 4: C1-N2-C3-N4 -64°; N4-C5-S6-H23 58°; C5-C7-C8-O9 135°; C7-C8-O10-C11 180°; N2 on C3 axial; S6 on C5 equatorial; C8 on C7 equatorial; F14 on C13 axial; Cl15 on C13 equatorial | 0.58
- 5: C1-N2-C3-N4 -171°; N4-C5-S6-H23 -166°; C5-C7-C8-O9 -3°; C7-C8-O10-C11 -180° | 3.95

**CN[C@@H]1N[C@H](S)[C@@H](C(=O)OC)C[C@@]1(F)Cl**

- 1: C1-N2-C3-N4 -153°; N4-C5-S6-H23 -57°; C5-C7-C8-O9 57°; C7-C8-O10-C11 179°; N2 on C3 equatorial; S6 on C5 equatorial; C8 on C7 equatorial; F14 on C13 axial; Cl15 on C13 equatorial | 0.00
- 2: C1-N2-C3-N4 68°; N4-C5-S6-H23 -57°; C5-C7-C8-O9 54°; C7-C8-O10-C11 180°; N2 on C3 equatorial; S6 on C5 equatorial; C8 on C7 equatorial; F14 on C13 axial; Cl15 on C13 equatorial | 0.01
- 3: C1-N2-C3-N4 68°; N4-C5-S6-H23 157°; C5-C7-C8-O9 25°; C7-C8-O10-C11 -178°; N2 on C3 equatorial; S6 on C5 equatorial; C8 on C7 equatorial; F14 on C13 axial; Cl15 on C13 equatorial | 0.84
- 4: C1-N2-C3-N4 -154°; N4-C5-S6-H23 -58°; C5-C7-C8-O9 -133°; C7-C8-O10-C11 -180°; N2 on C3 equatorial; S6 on C5 equatorial; C8 on C7 equatorial; F14 on C13 axial; Cl15 on C13 equatorial | 0.87
- 5: C1-N2-C3-N4 -155°; N4-C5-S6-H23 157°; C5-C7-C8-O9 28°; C7-C8-O10-C11 -178°; N2 on C3 equatorial; S6 on C5 equatorial; C8 on C7 equatorial; F14 on C13 axial; Cl15 on C13 equatorial | 0.97

**Cc1cccc(C(=O)N[C@@]23CCCC[C@@H]2[C@H]2CCC[C@H]2CC3)c1**

- 1: C5-C6-C7-O8 -26°; C6-C7-N9-C10 179°; C7-N9-C10-C11 -178°; N9 on C10 axial; C22 on C10 equatorial; C16 on C15 axial; N9 on C10 equatorial; C11 on C10 axial; C14 on C15 equatorial; C17 on C16 equatorial; C19 on C20 axial | 0.00
- 2: C5-C6-C7-O8 -152°; C6-C7-N9-C10 178°; C7-N9-C10-C11 60°; N9 on C10 axial; C22 on C10 equatorial; C16 on C15 axial; N9 on C10 equatorial; C11 on C10 axial; C14 on C15 equatorial; C17 on C16 equatorial; C19 on C20 axial | 0.66
- 3: C5-C6-C7-O8 26°; C6-C7-N9-C10 180°; C7-N9-C10-C11 59°; N9 on C10 axial; C22 on C10 equatorial; C16 on C15 axial; N9 on C10 equatorial; C11 on C10 axial; C14 on C15 equatorial; C17 on C16 equatorial; C19 on C20 axial | 0.79
- 4: C5-C6-C7-O8 154°; C6-C7-N9-C10 179°; C7-N9-C10-C11 175° | 1.18
- 5: C5-C6-C7-O8 154°; C6-C7-N9-C10 -178°; C7-N9-C10-C11 58° | 1.73